Computed bond lengths and angles (isolated molecules, atoms numbered as in the SMILES, hydrogens last):

COCC[P@@H]c1ccc(C#N)cc1:

| bond | length (Å) |
| --- | --- |
| C1-O2 | 1.409 |
| O2-C3 | 1.410 |
| C3-C4 | 1.514 |
| C4-P5 | 1.856 |
| P5-C6 | 1.827 |
| C6:C7 | 1.398 |
| C7:C8 | 1.388 |
| C8:C9 | 1.396 |
| C9-C10 | 1.434 |
| C10#N11 | 1.158 |
| C9:C12 | 1.396 |
| C12:C13 | 1.387 |
| C13:C6 | 1.398 |

| angle | value (degrees) |
| --- | --- |
| C1-O2-C3 | 111.3 |
| O2-C3-C4 | 109.2 |
| C3-C4-P5 | 116.7 |
| C4-P5-C6 | 100.0 |
| P5-C6-C7 | 122.6 |
| P5-C6-C13 | 118.7 |
| C7-C6-C13 | 118.8 |
| C6-C7-C8 | 120.8 |
| C7-C8-C9 | 119.7 |
| C8-C9-C10 | 119.9 |
| C8-C9-C12 | 120.2 |
| C10-C9-C12 | 119.9 |
| C9-C10-N11 | 179.7 |
| C9-C12-C13 | 119.6 |

COC[P@@H]C(C)=O:

| bond | length (Å) |
| --- | --- |
| C1-O2 | 1.413 |
| O2-C3 | 1.409 |
| C3-P4 | 1.835 |
| P4-C5 | 1.865 |
| C5-C6 | 1.504 |
| C5=O7 | 1.210 |

| angle | value (degrees) |
| --- | --- |
| C1-O2-C3 | 111.3 |
| O2-C3-P4 | 110.9 |
| C3-P4-C5 | 96.4 |
| P4-C5-C6 | 117.7 |
| P4-C5-O7 | 119.4 |
| C6-C5-O7 | 122.8 |

COC[P@@H]C(F)(F)F:

| bond | length (Å) |
| --- | --- |
| C1-O2 | 1.414 |
| O2-C3 | 1.403 |
| C3-P4 | 1.839 |
| P4-C5 | 1.874 |
| C5-F6 | 1.332 |
| C5-F7 | 1.344 |
| C5-F8 | 1.343 |

| angle | value (degrees) |
| --- | --- |
| C1-O2-C3 | 111.3 |
| O2-C3-P4 | 113.0 |
| C3-P4-C5 | 98.9 |
| P4-C5-F6 | 116.4 |
| P4-C5-F7 | 109.6 |
| P4-C5-F8 | 109.3 |
| F6-C5-F7 | 107.1 |
| F6-C5-F8 | 106.8 |
| F7-C5-F8 | 107.2 |

COC[P@@H]CC(F)F:

| bond | length (Å) |
| --- | --- |
| C1-O2 | 1.413 |
| O2-C3 | 1.409 |
| C3-P4 | 1.841 |
| P4-C5 | 1.853 |
| C5-C6 | 1.500 |
| C6-F7 | 1.366 |
| C6-F8 | 1.360 |

| angle | value (degrees) |
| --- | --- |
| C1-O2-C3 | 111.5 |
| O2-C3-P4 | 111.9 |
| C3-P4-C5 | 100.2 |
| P4-C5-C6 | 111.7 |
| C5-C6-F7 | 110.2 |
| C5-C6-F8 | 110.4 |
| F7-C6-F8 | 106.6 |

COC[P@@H]CNC(C)=O:

| bond | length (Å) |
| --- | --- |
| C1-O2 | 1.413 |
| O2-C3 | 1.417 |
| C3-P4 | 1.855 |
| P4-C5 | 1.855 |
| C5-N6 | 1.445 |
| N6-C7 | 1.359 |
| C7-C8 | 1.509 |
| C7=O9 | 1.219 |

| angle | value (degrees) |
| --- | --- |
| C1-O2-C3 | 111.5 |
| O2-C3-P4 | 107.1 |
| C3-P4-C5 | 97.7 |
| P4-C5-N6 | 109.9 |
| C5-N6-C7 | 121.8 |
| N6-C7-C8 | 115.2 |
| N6-C7-O9 | 122.8 |
| C8-C7-O9 | 122.0 |